Calculated effects of one substituent (gas phase, 298.15 K, machine-learned potential, ±0.6 kcal/mol)

Bond dissociation enthalpy

substituent: molecule; product; bond dissociation enthalpy (kcal/mol)
isopropenyl: C=C(C)c1cccc(S(=O)(=O)OC)c1; C=C(C)c1cccc([S](=O)=O)c1 + C[O]; 80.3
trimethylsilyl: COS(=O)(=O)c1cccc([Si](C)(C)C)c1; C[O] + C[Si](C)(C)c1cccc([S](=O)=O)c1; 80.2
ethyl: CCc1cccc(S(=O)(=O)OC)c1; CCc1cccc([S](=O)=O)c1 + C[O]; 80.3
silyl: COS(=O)(=O)c1cccc([SiH3])c1; C[O] + O=[S](=O)c1cccc([SiH3])c1; 80.4
2-oxopropyl: COS(=O)(=O)c1cccc(CC(C)=O)c1; C[O] + CC(=O)Cc1cccc([S](=O)=O)c1; 80.5
dimethylamino: COS(=O)(=O)c1cccc(N(C)C)c1; C[O] + CN(C)c1cccc([S](=O)=O)c1; 80.2
chloromethyl: COS(=O)(=O)c1cccc(CCl)c1; C[O] + O=[S](=O)c1cccc(CCl)c1; 80.8
methoxy: COc1cccc(S(=O)(=O)OC)c1; COc1cccc([S](=O)=O)c1 + C[O]; 80.4

Hydrogenation of the C=O bond with [H][H]

cyano: COc1cccc(C(=O)CC#N)c1; COc1cccc(C(O)CC#N)c1; -15.9
cyclopropyl: COc1cccc(C(=O)CC2CC2)c1; COc1cccc(C(O)CC2CC2)c1; -12.8
carbamoyl: COc1cccc(C(=O)CC(N)=O)c1; COc1cccc(C(O)CC(N)=O)c1; -14.4
methylthio: COc1cccc(C(=O)CSC)c1; COc1cccc(C(O)CSC)c1; -14.1
hydroxymethyl: COc1cccc(C(=O)CCO)c1; COc1cccc(C(O)CCO)c1; -11.5
vinyl: C=CCC(=O)c1cccc(OC)c1; C=CCC(O)c1cccc(OC)c1; -13.1
aminomethyl: COc1cccc(C(=O)CCN)c1; COc1cccc(C(O)CCN)c1; -11.3
mercapto: COc1cccc(C(=O)CS)c1; COc1cccc(C(O)CS)c1; -15.0

Loss of hydrogen bromide

substituent: molecule; product; reaction enthalpy (kcal/mol)
nitro: O=[N+]([O-])CC(O)Br; O=[N+]([O-])C=CO + Br; 9.5
hydroxy: OCC(O)Br; OC=CO + Br; 17.3
carboxymethyl: O=C(O)CCC(O)Br; O=C(O)CC=CO + Br; 16.3
H: CC(O)Br; C=CO + Br; 18.0
2-oxopropyl: CC(=O)CCC(O)Br; CC(=O)CC=CO + Br; 15.9
4-cyanophenyl: N#Cc1ccc(CC(O)Br)cc1; N#Cc1ccc(C=CO)cc1 + Br; 14.4
tert-butyl: CC(C)(C)CC(O)Br; CC(C)(C)C=CO + Br; 16.2